Heats of reaction, computed (isolated molecules, 298.15 K, ±3 kJ/mol):

reaction                                                                                                type                                             heat of reaction (kJ/mol)  ΔG (kJ/mol)
COc1ccc2cccc(C=O)c2c1 + methanol, CO ⇌ COc1ccc2cccc(C(O)OC)c2c1                                         addition of methanol to the carbonyl group       -30.9                      21.9
COc1ccc2cccc(C=O)c2c1 + water, O ⇌ COc1ccc2cccc(C(O)O)c2c1                                              hydration of the carbonyl group                  -10.5                      36.7
CC(C)(C)COC(=O)c1cccc(Br)c1 + chlorine, ClCl ⇌ CC(C)(C)C(Cl)OC(=O)c1cccc(Br)c1 + hydrogen chloride, Cl  chlorination of a saturated carbon               -126.0                     -121.7
CC(C)(C)COC(=O)c1cccc(Br)c1 + methane, C ⇌ ethane, CC + CC(C)COC(=O)c1cccc(Br)c1                        exchange of groups with methane                  23.1                       17.9
CCC1c2ncc(OC)cc2NCC1SC + chlorine, ClCl ⇌ CCC1c2ncc(OC)c(Cl)c2NCC1SC + hydrogen chloride, Cl            chlorination of the aromatic ring                -122.6                     -119.8
CCC1c2ncc(OC)cc2NCC1SC + chlorine, ClCl ⇌ CCC1c2ncc(OCCl)cc2NCC1SC + hydrogen chloride, Cl              chlorination of a saturated carbon               -122.3                     -118.1
CC(C)C1CC(=O)N(N(C)C)C1 + chlorine, ClCl ⇌ CC(C)C1(Cl)CC(=O)N(N(C)C)C1 + hydrogen chloride, Cl          chlorination of a saturated carbon               -131.8                     -127.7
CC(C)C1CC(=O)N(N(C)C)C1 + methane, C ⇌ CC1CC(=O)N(N(C)C)C1 + propane, CCC                               exchange of groups with methane                  19.7                       11.0
CC(C)c1ccc(N(C)C)o1 + nitric acid, O[N+](=O)[O-] ⇌ CC(C)c1cc([N+](=O)[O-])c(N(C)C)o1 + water, O         nitration of the aromatic ring with nitric acid  -117.9                     -114.4
CC(C)c1ccc(N(C)C)o1 + chlorine, ClCl ⇌ CC(C)c1cc(Cl)c(N(C)C)o1 + hydrogen chloride, Cl                  chlorination of the aromatic ring                -99.9                      -98.2
C=Cc1nc(N)cs1 + hydrogen, [H][H] ⇌ CCc1nc(N)cs1                                                         hydrogenation of the C=C bond                    -118.8                     -83.1
C=Cc1nc(N)cs1 + water, O ⇌ Nc1csc(CCO)n1                                                                addition of water to the C=C bond                -38.3                      10.6
OCOc1cccc(C(F)(F)F)c1 + chlorine, ClCl ⇌ OCOc1cc(C(F)(F)F)ccc1Cl + hydrogen chloride, Cl                chlorination of the aromatic ring                -114.0                     -111.8
OCOc1cccc(C(F)(F)F)c1 ⇌ O=COc1cccc(C(F)(F)F)c1 + hydrogen, [H][H]                                       loss of hydrogen from the alcohol                35.4                       -1.1
CC=CC(=O)C[N+](=O)[O-] + hydrogen, [H][H] ⇌ CCCC(=O)C[N+](=O)[O-]                                       hydrogenation of the C=C bond                    -113.9                     -77.5
CC=CC(=O)C[N+](=O)[O-] + water, O ⇌ CC=CC(O)(O)C[N+](=O)[O-]                                            hydration of the carbonyl group                  -30.5                      21.5
C=COC(=O)Cc1ccc(C)cc1 + chlorine, ClCl ⇌ C=COC(=O)Cc1ccc(C)cc1Cl + hydrogen chloride, Cl                chlorination of the aromatic ring                -125.9                     -122.3
C=COC(=O)Cc1ccc(C)cc1 + nitric acid, O[N+](=O)[O-] ⇌ C=COC(=O)Cc1ccc(C)cc1[N+](=O)[O-] + water, O       nitration of the aromatic ring with nitric acid  -123.2                     -114.3
C#CCCS(C)=O + methane, C ⇌ acetylene, C#C + CCCS(C)=O                                                   exchange of groups with methane                  26.3                       26.4
C#CCCS(C)=O + chlorine, ClCl ⇌ C#CC(Cl)CS(C)=O + hydrogen chloride, Cl                                  chlorination of a saturated carbon               -107.8                     -104.7
C#CCNC(=O)CS + methane, C ⇌ C#CCNC(C)=O + methanethiol, CS                                              exchange of groups with methane                  13.5                       1.7
C#CCNC(=O)CS + hydrogen, [H][H] ⇌ C=CCNC(=O)CS                                                          hydrogenation of the C#C bond to C=C             -176.9                     -139.3
CSc1cocc1C(C)(C)C + chlorine, ClCl ⇌ CC(C)(C)c1cocc1SCCl + hydrogen chloride, Cl                        chlorination of a saturated carbon               -115.6                     -112.3
CSc1cocc1C(C)(C)C + chlorine, ClCl ⇌ CSc1coc(Cl)c1C(C)(C)C + hydrogen chloride, Cl                      chlorination of the aromatic ring                -101.1                     -98.2